# Computed geometry and vibrations of C[C@@H](CC1CC1)OC(=O)Cc1ccc(Cl)cc1, C14H17ClO2 (gas phase, Å, at the energy minimum)

34
C[C@@H](CC1CC1)OC(=O)Cc1ccc(Cl)cc1
C 2.69 -0.68 -0.14
H 2.52 1.91 2.71
H -3.82 0.59 -2.44
H -2.30 -1.59 -0.70
H 1.70 0.07 -2.43
C 3.18 -1.01 1.12
C 0.14 1.30 -1.66
H 3.61 -1.98 1.32
H -3.59 -0.52 -0.19
H -2.37 1.17 -3.25
H -2.14 1.45 -0.81
H -2.63 -0.57 -3.04
C -2.04 0.46 -1.25
H -0.15 -1.77 0.55
C -2.76 0.41 -2.58
C 2.08 1.50 0.64
C -2.51 -0.61 -0.28
C 3.11 -0.07 2.13
C -0.57 -1.19 1.36
H 2.13 1.77 -2.18
H -2.26 -2.61 1.60
H 2.73 -1.42 -0.93
C 1.60 0.92 -1.76
O -0.27 2.44 -1.69
H -1.98 -1.54 3.05
C 2.57 1.19 1.91
H 1.65 2.48 0.46
C 2.14 0.57 -0.39
H 0.16 -0.70 1.99
C -1.87 -0.49 1.08
Cl 3.72 -0.46 3.71
C -1.84 -1.69 1.99
O -0.63 0.22 -1.48
H -2.01 0.46 1.57

Harmonic vibrations (cm^-1): 21, 30, 41, 47, 64, 81, 115, 136, 165, 195, 236, 249, 271, 315, 329, 350, 372, 406, 415, 436, 474, 494, 514, 602, 642, 675, 710, 773, 776, 802, 824, 840, 844, 848, 872, 893, 918, 960, 962, 969, 982, 987, 1007, 1037, 1047, 1073, 1075, 1116, 1119, 1122, 1136, 1161, 1170, 1199, 1200, 1217, 1224, 1229, 1279, 1299, 1305, 1320, 1326, 1352, 1390, 1396, 1418, 1437, 1441, 1471, 1479, 1479, 1498, 1506, 1518, 1531, 1622, 1647, 1782, 3024, 3043, 3066, 3075, 3088, 3125, 3134, 3134, 3141, 3145, 3149, 3180, 3182, 3211, 3213, 3227, 3240
Zero-point energy: 176.8 kcal/mol
Entropy at 298.15 K (vibrations below 60 cm^-1 counted as 60): 554.1 J/(mol K)
Rotational constants (GHz): 0.672, 0.258, 0.208